## Binding of pairs of molecules (calculated, isolated molecules, best geometry found, against the relaxed molecules far apart, machine-learned potential, ±0.4 kJ/mol)

pair	energy gained on contact (kJ/mol)
hydroxylamine (NO) with acrolein (C=CC=O)	30.1
NC[C@@H](Cl)C[SiH3] with hydrogen bromide (Br)	14.6
dimethyl sulfoxide (CS(C)=O) with dimethyl sulfoxide (CS(C)=O)	39.9

13
NO and C=CC=O, energy gained on contact 30.1 kJ/mol
N -1.8189 1.4322 0.6022
O -1.5114 2.1307 -0.6126
H -1.7846 2.1522 1.3156
H -2.8001 1.1938 0.5061
H -0.7566 1.6368 -0.9632
C 1.2462 -1.9555 0.7092
C 0.6695 -0.8700 0.1849
C 1.1798 -0.3266 -1.0759
O 0.7220 0.6507 -1.6343
H 2.0816 -2.4317 0.2110
H 0.9053 -2.3935 1.6353
H -0.1688 -0.3547 0.6390
H 2.0358 -0.8644 -1.5172

18
NC[C@@H](Cl)C[SiH3] and Br, energy gained on contact 14.6 kJ/mol
N -1.5421 0.2303 -0.9778
C -1.4371 0.0623 0.4625
C -0.1622 -0.6759 0.8329
Cl -0.3405 -2.4080 0.2910
C 1.1035 -0.0875 0.2488
Si 1.4535 1.6678 0.8213
H -2.3035 0.8522 -1.2081
H -1.7384 -0.6575 -1.4223
H -1.3822 1.0545 0.9172
H -2.2827 -0.4595 0.9207
H -0.0959 -0.7568 1.9159
H 1.9555 -0.7099 0.5271
H 1.0370 -0.0802 -0.8395
H 2.8135 2.0496 0.3991
H 0.4821 2.6227 0.2561
H 1.3668 1.7341 2.2966
Br 0.6770 -2.1243 -3.4117
H 0.3957 -2.3139 -2.0300

20
CS(C)=O and CS(C)=O, energy gained on contact 39.9 kJ/mol
C -0.0251 -2.0392 0.7669
S 0.8480 -0.5261 1.1493
C 1.1361 -0.8874 2.8833
O -0.1615 0.5723 1.1337
H -0.3097 -1.9618 -0.2789
H 0.6473 -2.8830 0.9163
H -0.8954 -2.1093 1.4175
H 0.1777 -1.0616 3.3691
H 1.6222 -0.0168 3.3156
H 1.7844 -1.7579 2.9688
C 0.7024 1.9202 -1.7831
S -0.2892 0.6504 -2.5706
C -1.8110 1.0246 -1.6981
O 0.1926 -0.6560 -2.0405
H 1.7217 1.7892 -2.1378
H 0.3270 2.8979 -2.0835
H 0.6386 1.7843 -0.7043
H -1.6155 0.9571 -0.6287
H -2.5423 0.2831 -2.0106
H -2.1483 2.0199 -1.9843